## Computed enthalpies of homolysis of O=S(=O)(O)OCCl (gas phase, 298.15 K, from a machine-learned potential, ±1.8 kJ/mol)

bond,radicals formed,enthalpy of homolysis (kJ/mol)
O-H,[O]S(=O)(=O)OCCl + [H],466
C-H,O=S(=O)(O)O[CH]Cl + [H],420
O-S,O=[S](=O)OCCl + [OH],391
C-O,[O]S(=O)(=O)O + [CH2]Cl,361
C-Cl,[CH2]OS(=O)(=O)O + [Cl],351
O-S,O=[S](=O)O + [O]CCl,336